**Bond dissociation enthalpies (computed, isolated molecules, 298.15 K, from a machine-learned potential, ±0.6 kcal/mol)**

CC1OCCC1Oc1nnc2ccccc2n1:

{"bond": "C-H", "radicals_formed": "CC1OCCC1Oc1nnc2[c]cccc2n1 + hydrogen atom ([H])", "bond_dissociation_enthalpy_kcal_per_mol": 115.1}
{"bond": "C-H", "radicals_formed": "CC1OCCC1Oc1nnc2ccc[c]c2n1 + hydrogen atom ([H])", "bond_dissociation_enthalpy_kcal_per_mol": 114.9}
{"bond": "C-H", "radicals_formed": "CC1OCCC1Oc1nnc2c[c]ccc2n1 + hydrogen atom ([H])", "bond_dissociation_enthalpy_kcal_per_mol": 113.6}
{"bond": "C-H", "radicals_formed": "CC1OCCC1Oc1nnc2cc[c]cc2n1 + hydrogen atom ([H])", "bond_dissociation_enthalpy_kcal_per_mol": 112.9}
{"bond": "C-O", "radicals_formed": "CC1OCCC1[O] + [c]1nnc2ccccc2n1", "bond_dissociation_enthalpy_kcal_per_mol": 108.9}
{"bond": "C-H", "radicals_formed": "[CH2]C1OCCC1Oc1nnc2ccccc2n1 + hydrogen atom ([H])", "bond_dissociation_enthalpy_kcal_per_mol": 102.5}
{"bond": "C-H", "radicals_formed": "CC1OCC[C]1Oc1nnc2ccccc2n1 + hydrogen atom ([H])", "bond_dissociation_enthalpy_kcal_per_mol": 100.1}
{"bond": "C-H", "radicals_formed": "CC1OC[CH]C1Oc1nnc2ccccc2n1 + hydrogen atom ([H])", "bond_dissociation_enthalpy_kcal_per_mol": 99.9}
{"bond": "C-H", "radicals_formed": "CC1O[CH]CC1Oc1nnc2ccccc2n1 + hydrogen atom ([H])", "bond_dissociation_enthalpy_kcal_per_mol": 95.0}
{"bond": "C-H", "radicals_formed": "C[C]1OCCC1Oc1nnc2ccccc2n1 + hydrogen atom ([H])", "bond_dissociation_enthalpy_kcal_per_mol": 92.2}
{"bond": "C-C", "radicals_formed": "methyl radical ([CH3]) + [CH]1OCCC1Oc1nnc2ccccc2n1", "bond_dissociation_enthalpy_kcal_per_mol": 85.1}
{"bond": "C-O", "radicals_formed": "CC1[CH]CCO1 + [O]c1nnc2ccccc2n1", "bond_dissociation_enthalpy_kcal_per_mol": 79.9}

CC(=O)OC1CCC(=O)C([N+](=O)[O-])C1:

{"bond": "C-O", "radicals_formed": "acetyl radical (C[C]=O) + [O]C1CCC(=O)C([N+](=O)[O-])C1", "bond_dissociation_enthalpy_kcal_per_mol": 101.7}
{"bond": "C-H", "radicals_formed": "CC(=O)OC1[CH]C([N+](=O)[O-])C(=O)CC1 + hydrogen atom ([H])", "bond_dissociation_enthalpy_kcal_per_mol": 101.5}
{"bond": "C-H", "radicals_formed": "CC(=O)O[C]1CCC(=O)C([N+](=O)[O-])C1 + hydrogen atom ([H])", "bond_dissociation_enthalpy_kcal_per_mol": 100.5}
{"bond": "C-H", "radicals_formed": "CC(=O)OC1[CH]CC(=O)C([N+](=O)[O-])C1 + hydrogen atom ([H])", "bond_dissociation_enthalpy_kcal_per_mol": 100.1}
{"bond": "C-H", "radicals_formed": "[CH2]C(=O)OC1CCC(=O)C([N+](=O)[O-])C1 + hydrogen atom ([H])", "bond_dissociation_enthalpy_kcal_per_mol": 98.6}
{"bond": "C-C", "radicals_formed": "methyl radical ([CH3]) + O=[C]OC1CCC(=O)C([N+](=O)[O-])C1", "bond_dissociation_enthalpy_kcal_per_mol": 95.1}
{"bond": "C-H", "radicals_formed": "CC(=O)OC1CCC(=O)[C]([N+](=O)[O-])C1 + hydrogen atom ([H])", "bond_dissociation_enthalpy_kcal_per_mol": 94.6}
{"bond": "C-H", "radicals_formed": "CC(=O)OC1C[CH]C(=O)C([N+](=O)[O-])C1 + hydrogen atom ([H])", "bond_dissociation_enthalpy_kcal_per_mol": 92.1}
{"bond": "C-O", "radicals_formed": "CC([O])=O + O=C1CC[CH]CC1[N+](=O)[O-]", "bond_dissociation_enthalpy_kcal_per_mol": 90.4}
{"bond": "C-N", "radicals_formed": "CC(=O)OC1C[CH]C(=O)CC1 + O=[N+][O-]", "bond_dissociation_enthalpy_kcal_per_mol": 50.1}

Cc1ccc(CC(=O)NCC(N)=O)cc1:

{"bond": "N-H", "radicals_formed": "Cc1ccc(CC(=O)NCC([NH])=O)cc1 + hydrogen atom ([H])", "bond_dissociation_enthalpy_kcal_per_mol": 115.1}
{"bond": "C-H", "radicals_formed": "Cc1c[c]c(CC(=O)NCC(N)=O)cc1 + hydrogen atom ([H])", "bond_dissociation_enthalpy_kcal_per_mol": 112.7}
{"bond": "C-H", "radicals_formed": "Cc1[c]cc(CC(=O)NCC(N)=O)cc1 + hydrogen atom ([H])", "bond_dissociation_enthalpy_kcal_per_mol": 112.7}
{"bond": "N-H", "radicals_formed": "Cc1ccc(CC(=O)[N]CC(N)=O)cc1 + hydrogen atom ([H])", "bond_dissociation_enthalpy_kcal_per_mol": 109.0}
{"bond": "C-C", "radicals_formed": "methyl radical ([CH3]) + NC(=O)CNC(=O)Cc1cc[c]cc1", "bond_dissociation_enthalpy_kcal_per_mol": 103.8}
{"bond": "C-N", "radicals_formed": "Cc1ccc(CC(=O)NC[C]=O)cc1 + amino radical ([NH2])", "bond_dissociation_enthalpy_kcal_per_mol": 101.6}
{"bond": "C-C", "radicals_formed": "Cc1cc[c]cc1 + [CH2]C(=O)NCC(N)=O", "bond_dissociation_enthalpy_kcal_per_mol": 100.9}
{"bond": "C-N", "radicals_formed": "Cc1ccc(C[C]=O)cc1 + [NH]CC(N)=O", "bond_dissociation_enthalpy_kcal_per_mol": 98.2}
{"bond": "C-N", "radicals_formed": "Cc1ccc(CC([NH])=O)cc1 + [CH2]C(N)=O", "bond_dissociation_enthalpy_kcal_per_mol": 95.8}
{"bond": "C-H", "radicals_formed": "[CH2]c1ccc(CC(=O)NCC(N)=O)cc1 + hydrogen atom ([H])", "bond_dissociation_enthalpy_kcal_per_mol": 89.7}
{"bond": "C-H", "radicals_formed": "Cc1ccc([CH]C(=O)NCC(N)=O)cc1 + hydrogen atom ([H])", "bond_dissociation_enthalpy_kcal_per_mol": 88.7}
{"bond": "C-H", "radicals_formed": "Cc1ccc(CC(=O)N[CH]C(N)=O)cc1 + hydrogen atom ([H])", "bond_dissociation_enthalpy_kcal_per_mol": 85.6}
{"bond": "C-C", "radicals_formed": "[CH2]NC(=O)Cc1ccc(C)cc1 + N[C]=O", "bond_dissociation_enthalpy_kcal_per_mol": 82.7}
{"bond": "C-C", "radicals_formed": "[CH2]c1ccc(C)cc1 + NC(=O)CN[C]=O", "bond_dissociation_enthalpy_kcal_per_mol": 78.2}